Tautomeric equilibria (calculated, isolated molecules, 298.15 K, ±0.011 to 0.03 eV)

tautomer A	tautomer B	ΔH (A to B) (eV)	ΔG (A to B) (eV)
N#CCCC(=O)S	N#CCCC(O)=S	0.226	0.245
N#CCCC(=O)S	N#CCC=C(O)S	0.755	0.757
CC(=S)CCl	CC(S)=CCl	-0.067	-0.052
CC(=S)CCl	C=C(S)CCl	0.065	0.082
CC(=O)Oc1cnc(C(F)(F)F)nc1	C=C(O)Oc1cnc(C(F)(F)F)nc1	1.106	1.131